Computed forces (eV/Å, ±0.009) and positions (Å), distorted molecules. Atoms in the order of the SMILES, hydrogens last

O=C(O)CC(=O)C(=O)Cc1ccc(F)cc1

Energy above the relaxed shape: 10.522 eV

25
forces, positions
O 3.593 1.113 0.507 1.347 1.422 -0.517
C -2.927 -1.850 -1.817 2.557 1.191 -0.312
O -4.482 4.889 -0.013 3.682 1.792 -0.786
C 1.303 2.910 5.591 2.907 -0.061 0.362
C -8.314 -4.305 4.139 1.885 -0.933 0.845
O 4.468 2.483 -6.327 1.286 -1.273 2.067
C 1.981 1.372 -6.511 1.010 -1.521 -0.382
O 1.692 0.086 2.518 1.496 -1.407 -1.549
C 0.182 -1.472 9.129 -0.390 -1.924 -0.577
C -1.077 -0.719 4.184 -1.211 -0.772 -0.152
C -5.131 5.639 -4.521 -1.556 -0.091 -1.178
C 5.166 -4.988 10.869 -2.712 1.064 -1.147
C 1.617 -4.567 -6.683 -2.868 1.497 0.317
F -0.606 0.951 1.324 -3.637 2.519 0.531
C -9.030 12.915 3.243 -2.396 0.571 1.357
C 3.322 -1.793 -13.727 -1.766 -0.449 1.285
H 2.850 -3.655 0.132 3.128 2.789 -0.971
H -1.282 -0.187 -0.701 3.511 0.300 1.290
H 2.872 -2.321 -2.650 3.710 -0.548 0.037
H -1.563 -0.949 -2.362 -0.269 -2.382 0.579
H 1.353 -0.144 -0.105 -0.897 -2.528 -1.325
H -0.159 0.238 0.508 -1.196 -0.359 -2.183
H -1.526 3.841 -5.093 -2.912 1.673 -1.852
H 1.293 -1.298 -1.124 -2.890 1.020 2.322
H 4.408 -8.192 9.492 -1.427 -1.012 1.864

C/N=C(\COC(C)=O)OC

Energy above the relaxed shape: 0.470 eV

21
forces, positions
C -0.005 0.024 -0.005 0.915 -1.383 2.463
N 0.022 0.013 -0.013 0.980 -0.074 1.830
C -0.018 -0.056 0.070 0.164 0.169 0.895
C -0.066 0.047 -0.181 -0.917 -0.762 0.400
O -0.795 0.202 0.627 -1.482 -0.362 -0.841
C -8.765 4.013 -1.089 -0.648 -0.497 -1.895
C -0.361 0.163 -0.095 -1.275 0.041 -3.143
O 9.951 -4.433 0.712 0.359 -0.948 -1.812
O 0.050 0.034 -0.011 0.154 1.345 0.248
C -0.011 -0.004 -0.003 1.184 2.253 0.638
H -0.001 -0.009 0.006 1.210 -2.173 1.770
H -0.002 -0.002 -0.002 1.606 -1.398 3.301
H 0.004 -0.002 -0.001 -0.082 -1.616 2.846
H 0.004 -0.011 0.030 -0.508 -1.767 0.320
H 0.010 -0.010 0.016 -1.745 -0.769 1.106
H 0.014 -0.011 0.002 -0.617 -0.138 -3.985
H -0.017 0.013 -0.033 -1.444 1.109 -3.020
H -0.003 0.028 -0.028 -2.241 -0.431 -3.308
H -0.005 0.004 -0.001 1.044 3.131 0.018
H -0.001 -0.001 -0.004 1.094 2.503 1.693
H -0.005 0.001 0.008 2.162 1.809 0.466

CC(=O)C[C@H]1C=C[C@@H](c2ccccc2)C=C1

Energy above the relaxed shape: 2.686 eV

32
forces, positions
C 2.693 7.801 -0.173 4.317 1.334 -0.789
C -5.120 -0.622 0.341 3.204 2.074 -0.193
O 1.772 0.245 0.077 3.143 2.899 0.686
C 4.164 -0.353 -5.036 1.763 1.644 -0.738
C -3.647 3.023 4.967 0.604 2.043 -0.055
C 4.783 3.003 -2.282 -0.731 1.902 -0.798
C -5.337 -0.803 -1.718 -1.629 1.064 -0.470
C 1.732 -0.470 1.128 -1.768 0.264 0.732
C 1.170 -1.635 -0.496 -1.861 -1.191 0.404
C -2.109 2.077 1.162 -0.881 -1.842 -0.423
C -1.611 -3.502 0.388 -1.033 -3.142 -0.708
C 1.587 3.066 0.099 -2.101 -3.964 -0.152
C -0.169 -4.676 -1.277 -2.963 -3.304 0.721
C -1.548 5.757 2.566 -2.819 -2.020 0.967
C 2.384 0.083 1.289 -0.594 0.531 1.637
C -1.671 -0.357 -2.836 0.468 1.331 1.356
H -0.758 -1.441 -0.526 5.203 1.964 -0.401
H -0.328 -0.358 -0.874 4.356 1.472 -1.843
H 0.234 -5.644 1.694 4.359 0.425 -0.473
H -0.050 0.671 0.124 1.784 0.556 -0.994
H -0.109 -1.399 1.984 1.787 2.217 -1.813
H -0.196 -2.043 -1.009 0.727 3.182 0.286
H -0.217 -0.948 1.548 -0.763 2.494 -1.781
H 1.265 -0.326 1.010 -2.550 1.074 -1.155
H -1.127 0.071 0.121 -2.606 0.578 1.312
H 0.927 0.551 -0.349 -0.149 -1.260 -0.909
H 0.625 -0.294 -0.560 -0.348 -3.633 -1.349
H 0.085 -0.860 -0.482 -2.192 -5.005 -0.291
H -0.246 0.401 0.387 -3.732 -3.939 1.134
H 1.055 -1.317 -1.300 -3.530 -1.453 1.697
H -0.817 0.310 -0.843 -0.459 -0.005 2.609
H 0.585 -0.016 0.877 1.307 1.463 1.981

CN(C)CC(=S)OCc1ccc(Cl)cc1

Energy above the relaxed shape: 0.374 eV

29
forces, positions
C -4.188 -3.716 -2.571 2.401 0.887 -1.277
N -0.104 -0.081 -0.083 1.304 1.689 -1.790
C 0.004 0.017 0.008 0.295 0.864 -2.429
C 0.022 -0.005 -0.001 0.785 2.645 -0.827
C -0.023 0.010 -0.002 0.230 2.026 0.443
S 0.008 -0.011 0.001 1.060 1.947 1.846
O 0.018 -0.005 0.004 -0.993 1.542 0.220
C -0.014 0.013 -0.027 -1.656 0.790 1.261
C 0.000 -0.007 0.009 -1.263 -0.656 1.210
C -0.006 0.012 -0.011 -0.470 -1.221 2.206
C 0.002 0.004 0.003 -0.106 -2.561 2.149
C 0.015 -0.015 0.012 -0.538 -3.333 1.079
Cl 0.001 -0.005 -0.001 -0.084 -5.000 0.996
C -0.021 0.034 -0.022 -1.330 -2.793 0.074
C 0.009 -0.019 0.011 -1.692 -1.455 0.149
H -0.068 -0.041 -0.005 2.860 0.353 -2.109
H 4.429 3.873 2.702 3.056 1.459 -0.876
H -0.066 -0.072 -0.054 2.087 0.149 -0.527
H 0.002 0.003 0.009 0.747 0.364 -3.285
H -0.022 0.005 -0.013 -0.518 1.494 -2.785
H 0.004 0.002 0.004 -0.126 0.096 -1.768
H -0.003 0.006 0.002 -0.010 3.215 -1.309
H -0.005 0.009 0.002 1.590 3.317 -0.540
H 0.003 0.002 0.017 -1.420 1.235 2.225
H 0.007 -0.004 0.002 -2.712 0.918 1.036
H -0.003 -0.007 0.000 -0.123 -0.604 3.023
H 0.000 -0.003 0.000 0.509 -3.003 2.918
H 0.000 -0.002 0.003 -1.658 -3.414 -0.745
H 0.001 0.001 0.001 -2.313 -1.026 -0.627